Relaxed molecules, calculated positions (Å). Atoms in the order of the SMILES, hydrogens last

Cc1ccc([C@@H](Br)CO)cc1

atom x y z
C1 0.757 -1.613 -3.227
C2 0.553 -0.930 -1.905
C3 1.389 -1.192 -0.824
C4 1.215 -0.535 0.390
C5 0.196 0.399 0.551
C6 -0.012 1.044 1.883
Br7 0.098 3.009 1.738
C8 -1.351 0.699 2.514
O9 -1.502 1.228 3.808
C10 -0.645 0.666 -0.531
C11 -0.467 0.010 -1.738
H12 1.272 -0.955 -3.927
H13 -0.196 -1.889 -3.677
H14 1.356 -2.514 -3.115
H15 2.187 -1.916 -0.929
H16 1.878 -0.751 1.218
H17 0.793 0.792 2.569
H18 -2.159 1.013 1.848
H19 -1.396 -0.386 2.613
H20 -1.410 2.183 3.741
H21 -1.428 1.406 -0.433
H22 -1.127 0.229 -2.567

Aromatic bonds: C2:C3, C2:C11, C3:C4, C4:C5, C5:C10, C10:C11

S/N=C/C=C\C1CC1

atom x y z
S1 -3.522 -0.355 -2.007
N2 -2.879 -0.635 -0.462
C3 -1.677 -0.219 -0.271
C4 -1.051 -0.420 1.021
C5 0.192 -0.005 1.315
C6 1.083 0.729 0.376
C7 2.563 0.482 0.431
C8 1.770 -0.015 -0.743
H9 -4.700 -0.925 -1.750
H10 -1.096 0.280 -1.050
H11 -1.649 -0.936 1.762
H12 0.576 -0.201 2.308
H13 0.783 1.743 0.145
H14 2.907 -0.254 1.144
H15 3.227 1.318 0.281
H16 1.583 -1.077 -0.810
H17 1.890 0.491 -1.689

Double bonds: N2=C3, C4=C5